Bond dissociation enthalpies of C#Cc1cscc1SC, computed (gas phase, 298.15 K, ±2 kJ/mol):

bond	radicals formed	bond dissociation enthalpy (kJ/mol)
C-C	[C]#C + CSc1[c]csc1	599.1
C-S	C#Cc1[c]csc1 + C[S]	376.1
C-S	C#Cc1cscc1[S] + [CH3] (methyl radical)	278.1
C-H	[C]#Cc1cscc1SC + [H] (hydrogen atom)	540.7
C-H	C#Cc1[c]scc1SC + [H] (hydrogen atom)	494.1
C-H	C#Cc1cs[c]c1SC + [H] (hydrogen atom)	496.5
C-H	C#Cc1cscc1S[CH2] + [H] (hydrogen atom)	398.3